Enthalpies of homolysis of CP(C)(=O)c1ccco1, calculated (gas phase, 298.15 K, ±2 kJ/mol)

bond: radicals formed, enthalpy of homolysis (kJ/mol)
- C-P: [CH3] + C[P](=O)c1ccco1, 359.9
- C-P: C[P](C)=O + [c]1ccco1, 437.7
- C-H: [CH2]P(C)(=O)c1ccco1 + [H], 431.7
- C-H: CP(C)(=O)c1[c]cco1 + [H], 507.2
- C-H: CP(C)(=O)c1c[c]co1 + [H], 502.3
- C-H: CP(C)(=O)c1cc[c]o1 + [H], 500.1